Effects of one substituent (computed, gas phase, 298.15 K, from a machine-learned potential, ±0.5 kcal/mol)

**Bond dissociation enthalpy**

substituent,molecule,product,bond dissociation enthalpy (kcal/mol)
trimethylsilyl,COCC(O)[Si](C)(C)C,CO[CH]C(O)[Si](C)(C)C + [H],95.3
aminomethyl,COCC(O)CN,CO[CH]C(O)CN + [H],95.8
H,COCCO,CO[CH]CO + [H],95.9
mercapto,COCC(O)S,CO[CH]C(O)S + [H],96.3
methyl,COCC(C)O,CO[CH]C(C)O + [H],96.4
4-nitrophenyl,COCC(O)c1ccc([N+](=O)[O-])cc1,CO[CH]C(O)c1ccc([N+](=O)[O-])cc1 + [H],96.5
cyanomethyl,COCC(O)CC#N,CO[CH]C(O)CC#N + [H],96.9
propargyl,C#CCC(O)COC,C#CCC(O)[CH]OC + [H],96.9
propynyl,CC#CC(O)COC,CC#CC(O)[CH]OC + [H],96.9
2-furyl,COCC(O)c1ccco1,CO[CH]C(O)c1ccco1 + [H],97.1
vinyl,C=CC(O)COC,C=CC(O)[CH]OC + [H],97.1

substituent,molecule,product,bond dissociation enthalpy (kcal/mol)
dimethylamino,C#CC(O)C(=O)OCN(C)C,C#C[CH]O + CN(C)CO[C]=O,74.3
methoxy,C#CC(O)C(=O)OCOC,C#C[CH]O + COCO[C]=O,74.4
amino,C#CC(O)C(=O)OCN,C#C[CH]O + NCO[C]=O,74.8
fluoro,C#CC(O)C(=O)OCF,C#C[CH]O + O=[C]OCF,74.9
methylthio,C#CC(O)C(=O)OCSC,C#C[CH]O + CSCO[C]=O,75.4
chloro,C#CC(O)C(=O)OCCl,C#C[CH]O + O=[C]OCCl,75.7
methyl,C#CC(O)C(=O)OCC,C#C[CH]O + CCO[C]=O,75.7
cyclopropyl,C#CC(O)C(=O)OCC1CC1,C#C[CH]O + O=[C]OCC1CC1,75.7
acetoxy,C#CC(O)C(=O)OCOC(C)=O,C#C[CH]O + CC(=O)OCO[C]=O,75.7
vinyl,C#CC(O)C(=O)OCC=C,C#C[CH]O + C=CCO[C]=O,75.7
phenyl,C#CC(O)C(=O)OCc1ccccc1,C#C[CH]O + O=[C]OCc1ccccc1,75.8
ethynyl,C#CCOC(=O)C(O)C#C,C#CCO[C]=O + C#C[CH]O,75.8
H,C#CC(O)C(=O)OC,C#C[CH]O + CO[C]=O,75.9
aminomethyl,C#CC(O)C(=O)OCCN,C#C[CH]O + NCCO[C]=O,75.9
bromo,C#CC(O)C(=O)OCBr,C#C[CH]O + O=[C]OCBr,75.9
ethyl,C#CC(O)C(=O)OCCC,C#C[CH]O + CCCO[C]=O,76.0
benzyl,C#CC(O)C(=O)OCCc1ccccc1,C#C[CH]O + O=[C]OCCc1ccccc1,76.0
mercapto,C#CC(O)C(=O)OCS,C#C[CH]O + O=[C]OCS,76.0
acetamido,C#CC(O)C(=O)OCNC(C)=O,C#C[CH]O + CC(=O)NCO[C]=O,76.1
isopropyl,C#CC(O)C(=O)OCC(C)C,C#C[CH]O + CC(C)CO[C]=O,76.1
tert-butyl,C#CC(O)C(=O)OCC(C)(C)C,C#C[CH]O + CC(C)(C)CO[C]=O,76.1
hydroxy,C#CC(O)C(=O)OCO,C#C[CH]O + O=[C]OCO,76.2
carbamoyl,C#CC(O)C(=O)OCC(N)=O,C#C[CH]O + NC(=O)CO[C]=O,76.2
trifluoromethyl,C#CC(O)C(=O)OCC(F)(F)F,C#C[CH]O + O=[C]OCC(F)(F)F,76.3
hydroxymethyl,C#CC(O)C(=O)OCCO,C#C[CH]O + O=[C]OCCO,76.3
methylsulfonyl,C#CC(O)C(=O)OCS(C)(=O)=O,C#C[CH]O + CS(=O)(=O)CO[C]=O,76.5
cyano,C#CC(O)C(=O)OCC#N,C#C[CH]O + N#CCO[C]=O,76.5
methoxycarbonyl,C#CC(O)C(=O)OCC(=O)OC,C#C[CH]O + COC(=O)CO[C]=O,76.9
acetyl,C#CC(O)C(=O)OCC(C)=O,C#C[CH]O + CC(=O)CO[C]=O,76.9
carboxy,C#CC(O)C(=O)OCC(=O)O,C#C[CH]O + O=[C]OCC(=O)O,76.9
formyl,C#CC(O)C(=O)OCC=O,C#C[CH]O + O=[C]OCC=O,76.9
nitro,C#CC(O)C(=O)OC[N+](=O)[O-],C#C[CH]O + O=[C]OC[N+](=O)[O-],77.7

**Proton affinity**

substituent,molecule,product,proton affinity (kcal/mol)
cyano,CN(C)N1CCOC(C#N)C1,CN(C)N1CC[OH+]C(C#N)C1,183.1
trifluoromethyl,CN(C)N1CCOC(C(F)(F)F)C1,CN(C)N1CC[OH+]C(C(F)(F)F)C1,187.2
bromo,CN(C)N1CCOC(Br)C1,CN(C)N1CC[OH+]C(Br)C1,188.8
fluoro,CN(C)N1CCOC(F)C1,CN(C)N1CC[OH+]C(F)C1,189.8
formyl,CN(C)N1CCOC(C=O)C1,CN(C)N1CC[OH+]C(C=O)C1,196.5
acetoxy,CC(=O)OC1CN(N(C)C)CCO1,CC(=O)OC1CN(N(C)C)CC[OH+]1,199.0
methoxy,COC1CN(N(C)C)CCO1,COC1CN(N(C)C)CC[OH+]1,200.0
methylthio,CSC1CN(N(C)C)CCO1,CSC1CN(N(C)C)CC[OH+]1,200.4
vinyl,C=CC1CN(N(C)C)CCO1,C=CC1CN(N(C)C)CC[OH+]1,201.1
benzyl,CN(C)N1CCOC(Cc2ccccc2)C1,CN(C)N1CC[OH+]C(Cc2ccccc2)C1,202.0
acetyl,CC(=O)C1CN(N(C)C)CCO1,CC(=O)C1CN(N(C)C)CC[OH+]1,202.2
methoxycarbonyl,COC(=O)C1CN(N(C)C)CCO1,COC(=O)C1CN(N(C)C)CC[OH+]1,203.8
cyclopropyl,CN(C)N1CCOC(C2CC2)C1,CN(C)N1CC[OH+]C(C2CC2)C1,204.0